# Calculated isomers (isolated molecules, 298.15 K)

## C14H19FN2O4S (±0.014 eV)

{"isomer": "CC(=O)[C@H]1[C@H]([C@@H](C)CF)OCC[C@]1(Sc1ccon1)C(N)=O", "enthalpy_above_the_lowest_of_these_ev": 0.028}
{"isomer": "CC(=O)[C@H]1[C@H]([C@@H](C)CF)OCC[C@@]1(Sc1ccon1)C(N)=O", "enthalpy_above_the_lowest_of_these_ev": 0.000}

## C11H20BClN3O2P (±0.013 eV)

{"isomer": "C[P@](CNCCN)[C@H]1Cc2c[nH]c(Cl)c2[C@H]1B(O)O", "enthalpy_above_the_lowest_of_these_ev": 0.204}
{"isomer": "C[P@](CNCCN)[C@@H]1Cc2c[nH]c(Cl)c2[C@@H]1B(O)O", "enthalpy_above_the_lowest_of_these_ev": 0.177}
{"isomer": "C[P@](CNCCN)[C@H]1Cc2c[nH]c(Cl)c2[C@@H]1B(O)O", "enthalpy_above_the_lowest_of_these_ev": 0.051}
{"isomer": "C[P@](CNCCN)[C@@H]1Cc2c[nH]c(Cl)c2[C@H]1B(O)O", "enthalpy_above_the_lowest_of_these_ev": 0.000}

## C8H15NO2 (±0.009 eV)

{"isomer": "C=C(C)C/N=C(/CCO)OC", "enthalpy_above_the_lowest_of_these_ev": 0.057}
{"isomer": "C=C(C)C/N=C(\\CCO)OC", "enthalpy_above_the_lowest_of_these_ev": 0.000}

## C13H15N3O3 (±0.04 eV)

{"isomer": "C[C@H](CCN)c1nonc1OC(=O)c1ccccc1", "enthalpy_above_the_lowest_of_these_ev": 1.457}
{"isomer": "C[C@H](COC(=O)c1ccco1)c1cnc(CN)nc1", "enthalpy_above_the_lowest_of_these_ev": 0.000}

## C8H15NO4S (±0.01 eV)

{"isomer": "NS(=O)(=O)[C@H]1CC[C@H]2CCOC[C@H]2O1", "enthalpy_above_the_lowest_of_these_ev": 0.192}
{"isomer": "NS(=O)(=O)[C@H]1CC[C@H]2CCOC[C@@H]2O1", "enthalpy_above_the_lowest_of_these_ev": 0.184}
{"isomer": "NS(=O)(=O)[C@H]1CC[C@@H]2CCOC[C@@H]2O1", "enthalpy_above_the_lowest_of_these_ev": 0.131}
{"isomer": "NS(=O)(=O)[C@H]1CC[C@@H]2CCOC[C@H]2O1", "enthalpy_above_the_lowest_of_these_ev": 0.000}

## C9H15N5O3 (±0.012 eV)

{"isomer": "O[C@H]1CO[C@H]2[C@H](NCn3cnnn3)CC[C@]12O", "enthalpy_above_the_lowest_of_these_ev": 0.397}
{"isomer": "O[C@H]1CO[C@H]2[C@@H](NCn3cnnn3)CC[C@]12O", "enthalpy_above_the_lowest_of_these_ev": 0.302}
{"isomer": "O[C@H]1CO[C@H]2[C@@H](NCn3cnnn3)CC[C@@]12O", "enthalpy_above_the_lowest_of_these_ev": 0.014}
{"isomer": "O[C@H]1CO[C@H]2[C@H](NCn3cnnn3)CC[C@@]12O", "enthalpy_above_the_lowest_of_these_ev": 0.000}

## C12H15N3O2 (±0.03 eV)

{"isomer": "O/N=C/c1ccc(/C=N/C2CC2)c(CNO)c1", "enthalpy_above_the_lowest_of_these_ev": 4.656}
{"isomer": "C#Cc1cc(CN[C@H](C)O/C=N/O)cc(C)n1", "enthalpy_above_the_lowest_of_these_ev": 3.849}
{"isomer": "Nc1ccc(/N=C/C2CCCC2)c([N+](=O)[O-])c1", "enthalpy_above_the_lowest_of_these_ev": 3.318}
{"isomer": "O=[N+]([O-])c1ccc(/N=C/C2CCCCC2)nc1", "enthalpy_above_the_lowest_of_these_ev": 3.149}
{"isomer": "C#CC(=O)c1cncn1[C@](C)(CC=O)CCN", "enthalpy_above_the_lowest_of_these_ev": 2.742}
{"isomer": "c1nnc2c[nH]cc2c1OC[C@H]1CCCOC1", "enthalpy_above_the_lowest_of_these_ev": 2.355}
{"isomer": "CCO/N=C/c1cccc2nc(N(C)C)oc12", "enthalpy_above_the_lowest_of_these_ev": 2.148}
{"isomer": "O=C(Oc1cccnn1)[C@H]1C[C@@H]2CCNC[C@@H]21", "enthalpy_above_the_lowest_of_these_ev": 2.141}
{"isomer": "C=CN1CCc2c1cc(C(=O)O)nc2N(C)C", "enthalpy_above_the_lowest_of_these_ev": 0.357}
{"isomer": "COC(=O)[C@H]1c2ncncc2[C@@H]2CNCC[C@@H]21", "enthalpy_above_the_lowest_of_these_ev": 0.279}
{"isomer": "C[C@H](CCc1ccnn1C(=O)O)c1cc[nH]c1", "enthalpy_above_the_lowest_of_these_ev": 0.145}
{"isomer": "O=Cc1ccnc(C(=O)NC2CCCCC2)n1", "enthalpy_above_the_lowest_of_these_ev": 0.000}

## C10H11F3O2 (±0.03 eV)

{"isomer": "COCOCc1ccc(C(F)(F)F)cc1", "enthalpy_above_the_lowest_of_these_ev": 0.889}
{"isomer": "FC(F)(F)COCOCc1ccccc1", "enthalpy_above_the_lowest_of_these_ev": 0.855}
{"isomer": "OCCOCc1ccc(C(F)(F)F)cc1", "enthalpy_above_the_lowest_of_these_ev": 0.671}
{"isomer": "O[C@H](CC(F)F)[C@H](O)c1ccc(F)cc1", "enthalpy_above_the_lowest_of_these_ev": 0.454}
{"isomer": "CO[C@H](O)Cc1ccc(C(F)(F)F)cc1", "enthalpy_above_the_lowest_of_these_ev": 0.257}
{"isomer": "OC[C@H](O)Cc1ccc(C(F)(F)F)cc1", "enthalpy_above_the_lowest_of_these_ev": 0.119}
{"isomer": "OC[C@H](Cc1ccccc1)OC(F)(F)F", "enthalpy_above_the_lowest_of_these_ev": 0.104}
{"isomer": "C[C@H](O)[C@@H](O)c1ccc(C(F)(F)F)cc1", "enthalpy_above_the_lowest_of_these_ev": 0.000}